# Computed electron affinities of radicals (isolated molecules, 298.15 K, machine-learned potential, ±0.5 kcal/mol)

radical              anion                 electron affinity (kcal/mol)
C=CC([S])CC(C=C)CCO  C=CC([S-])CC(C=C)CCO  61.1
C=CC(S)CC(C=C)CC[O]  C=CC(S)CC(C=C)CC[O-]  52.2